Computed positions (Å) and forces (eV/Å, ±0.009), distorted molecules. Atoms in the order of the SMILES, hydrogens last

O=C(CC(F)(F)F)/N=C/B(O)O:

Energy above the relaxed shape: 2.127 eV

atom x y z Fx Fy Fz
O1 2.363 0.104 0.890 -4.401 0.205 -2.923
C2 1.384 0.081 0.022 5.026 2.075 5.566
C3 1.675 -0.675 -1.177 -0.638 -1.479 -0.027
C4 0.689 -1.798 -1.268 0.418 -4.581 -0.479
F5 1.110 -2.667 -2.301 -1.147 1.708 1.409
F6 -0.635 -1.521 -1.464 2.382 -0.237 0.603
F7 0.831 -2.665 -0.108 -0.878 2.398 -2.234
N8 0.227 0.918 0.185 1.349 -1.348 -1.140
C9 -0.536 0.631 1.173 1.911 -1.661 -0.463
B10 -1.830 1.400 1.178 -1.037 4.086 -1.601
O11 -2.653 1.215 2.176 -5.681 1.768 0.776
O12 -2.057 2.492 0.249 1.627 -2.745 0.709
H13 2.712 -1.045 -1.255 -0.771 -0.090 0.748
H14 1.572 -0.055 -1.992 -0.697 1.353 -2.128
H15 -0.206 -0.215 1.805 -0.625 0.498 0.078
H16 -3.600 1.796 2.039 4.158 -2.365 0.585
H17 -1.282 2.412 -0.365 -0.998 0.413 0.521

C/C(C#N)=C\Oc1ccccc1:

Energy above the relaxed shape: 0.386 eV

atom x y z Fx Fy Fz
C1 -1.904 -2.852 0.194 0.024 0.013 0.027
C2 -0.425 -2.631 0.081 0.010 -0.012 -0.014
C3 0.413 -3.764 -0.170 -0.056 0.082 0.018
N4 1.056 -4.704 -0.380 0.045 -0.061 -0.013
C5 0.179 -1.441 0.207 -0.029 -0.002 -0.007
O6 -0.531 -0.332 0.517 -0.034 -0.002 0.061
C7 0.036 0.889 0.208 -0.210 -0.388 0.137
C8 -0.276 1.947 1.050 -0.019 -0.004 0.034
C9 0.234 3.207 0.771 -0.154 0.319 0.333
C10 1.052 3.406 -0.338 -0.972 1.259 1.913
C11 1.287 2.323 -1.086 3.939 0.859 -5.477
C12 0.836 1.070 -0.912 -1.192 -1.703 1.135
H13 -2.279 -3.361 -0.692 -0.009 -0.006 -0.017
H14 -2.133 -3.475 1.057 0.001 -0.003 0.004
H15 -2.415 -1.900 0.303 -0.008 0.001 -0.004
H16 1.250 -1.320 0.111 0.014 -0.002 0.007
H17 -0.907 1.768 1.909 0.010 0.001 -0.013
H18 -0.003 4.034 1.425 -0.038 -0.021 0.045
H19 1.450 4.388 -0.549 0.053 -0.166 -0.136
H20 1.975 2.486 -2.042 -1.467 -0.348 2.031
H21 1.042 0.246 -1.580 0.093 0.186 -0.060

N#Cc1ccc(/C=C/C(=O)CCl)cc1:

Energy above the relaxed shape: 11.173 eV

atom x y z Fx Fy Fz
N1 5.956 0.411 -1.083 -10.858 -1.899 3.145
C2 4.631 0.193 -0.729 15.448 3.183 -3.614
C3 3.328 0.095 -0.640 -7.856 -1.921 1.367
C4 2.788 -1.220 -1.018 -7.095 7.792 4.194
C5 1.383 -1.488 -0.830 5.189 11.450 3.137
C6 0.539 -0.453 -0.259 0.558 -0.215 -1.511
C7 -0.879 -0.640 -0.267 -2.073 0.451 3.566
C8 -1.725 0.212 0.544 -4.568 -20.390 -8.757
C9 -3.171 -0.224 0.662 -3.057 -6.125 -2.940
O10 -3.684 -1.517 0.161 3.259 6.987 2.790
C11 -4.344 0.641 1.242 16.760 6.048 1.405
Cl12 -4.086 2.311 0.570 -0.629 -0.504 0.164
C13 0.971 0.829 0.137 11.021 -8.560 -4.381
C14 2.351 1.127 -0.003 3.327 -1.345 -1.544
H15 3.242 -1.952 -1.348 5.357 -6.490 -3.280
H16 0.981 -2.283 -1.020 -4.048 -8.742 -2.327
H17 -1.239 -1.655 -0.544 -0.245 1.122 -0.007
H18 -1.605 0.988 0.822 3.666 17.384 6.308
H19 -5.110 0.280 1.108 -13.996 -6.182 -3.045
H20 -4.103 0.728 2.266 -0.124 0.260 1.282
H21 0.444 1.488 0.406 -7.703 8.845 3.910
H22 3.041 2.047 0.180 -2.334 -1.149 0.140